**Tautomers (computed, gas phase, 298.15 K, ±0.5 kcal/mol)**

tautomer A,tautomer B,ΔH (A to B) (kcal/mol),ΔG (A to B) (kcal/mol)
CC(=O)OC(=S)CS(C)=O,CC(=O)OC(S)=CS(C)=O,7.6,7.3
CC(=O)OC(=S)CS(C)=O,C=C(O)OC(=S)CS(C)=O,20.6,21.2
CC(=O)OC(=S)CS(C)=O,C=C(O)OC(S)=CS(C)=O,27.4,27.8
CCC(C)(C)CNC(C)=O,C=C(O)NCC(C)(C)CC,25.2,25.7
CCC(C)(C)CNC(C)=O,CCC(C)(C)CN=C(C)O,13.4,13.1